Relaxed molecules: calculated positions (Å); atoms in the order of the SMILES, hydrogens last

atom	x (Å)	y (Å)	z (Å)
C1	-0.59	-0.73	2.53
C2	-1.36	-0.87	1.21
C3	-1.42	-2.33	0.77
C4	-0.74	-0.02	0.15
C5	0.56	-0.13	-0.43
C6	0.60	0.87	-1.34
C7	1.65	1.38	-2.28
N8	2.15	2.71	-1.99
O9	-0.56	1.55	-1.33
N10	-1.41	0.97	-0.37
H11	0.44	-1.08	2.41
H12	-0.57	0.30	2.86
H13	-1.06	-1.34	3.30
H14	-2.37	-0.49	1.35
H15	-1.92	-2.93	1.53
H16	-0.42	-2.73	0.62
H17	-1.97	-2.44	-0.16
H18	1.34	-0.85	-0.21
H19	1.24	1.38	-3.29
H20	2.48	0.67	-2.27
H21	2.53	2.74	-1.05
H22	1.39	3.38	-2.01

SMILES: CC(C)c1cc(CN)on1


atom	x (Å)	y (Å)	z (Å)
C1	-3.71	-0.69	-2.18
C2	-2.40	-0.75	-1.45
O3	-2.30	-0.47	-0.28
C4	-1.19	-1.18	-2.26
C5	0.08	-0.52	-1.78
C6	0.02	0.98	-1.98
O7	-0.93	1.49	-2.54
C8	1.20	1.81	-1.61
C9	1.90	1.80	-0.47
C10	1.62	1.06	0.76
C11	0.32	0.81	1.20
C12	0.08	0.10	2.37
C13	1.14	-0.37	3.14
N14	0.91	-1.03	4.34
C15	2.45	-0.10	2.72
C16	2.68	0.62	1.56
H17	-3.66	0.10	-2.92
H18	-4.52	-0.49	-1.48
H19	-3.89	-1.63	-2.71
H20	-1.11	-2.27	-2.16
H21	-1.37	-0.97	-3.32
H22	0.95	-0.88	-2.34
H23	0.28	-0.74	-0.73
H24	1.48	2.52	-2.39
H25	2.77	2.45	-0.43
H26	-0.53	1.17	0.63
H27	-0.94	-0.08	2.68
H28	0.01	-1.47	4.41
H29	1.65	-1.64	4.64
H30	3.29	-0.44	3.32
H31	3.70	0.82	1.25

SMILES: CC(=O)CCC(=O)/C=C\c1ccc(N)cc1


atom	x (Å)	y (Å)	z (Å)
N1	0.63	2.15	1.11
C2	0.05	1.94	0.13
C3	-0.64	1.61	-1.12
C4	-1.72	0.54	-0.89
O5	-1.25	-0.52	-0.09
C6	-0.19	-1.19	-0.63
C7	0.86	-1.57	0.10
C8	1.03	-1.27	1.56
O9	2.19	-0.49	1.80
H10	-1.08	2.51	-1.54
H11	0.11	1.24	-1.82
H12	-2.56	0.97	-0.35
H13	-2.06	0.18	-1.86
H14	-0.28	-1.41	-1.69
H15	1.64	-2.13	-0.39
H16	0.14	-0.78	1.95
H17	1.17	-2.20	2.11
H18	1.95	0.43	1.63

SMILES: N#CCCO/C=C\CO


atom	x (Å)	y (Å)	z (Å)
C1	1.02	-1.79	-2.97
C2	0.16	-2.15	-2.02
C3	-0.43	-1.17	-1.05
C4	0.08	-1.40	0.36
C5	-0.36	-0.32	1.35
C6	0.04	-0.62	2.77
C7	0.77	-1.66	3.18
C8	0.16	1.04	0.94
C9	1.54	1.29	0.93
C10	2.03	2.52	0.53
C11	1.16	3.53	0.14
C12	-0.21	3.30	0.15
C13	-0.70	2.06	0.55
O14	-1.87	-1.34	-0.97
C15	-2.61	-0.71	-1.88
F16	-2.47	0.63	-1.82
F17	-2.32	-1.06	-3.14
F18	-3.88	-0.99	-1.65
H19	1.31	-0.76	-3.10
H20	1.47	-2.52	-3.63
H21	-0.14	-3.18	-1.89
H22	-0.22	-0.15	-1.37
H23	-0.28	-2.38	0.69
H24	1.17	-1.45	0.32
H25	-1.46	-0.27	1.32
H26	-0.30	0.10	3.50
H27	1.01	-1.77	4.23
H28	1.14	-2.41	2.51
H29	2.22	0.51	1.26
H30	3.10	2.70	0.53
H31	1.55	4.49	-0.17
H32	-0.90	4.07	-0.15
H33	-1.77	1.87	0.55

SMILES: C=C[C@H](C[C@@H](C=C)c1ccccc1)OC(F)(F)F


atom	x (Å)	y (Å)	z (Å)
O1	-2.79	0.95	1.84
N2	-2.23	0.94	0.75
O3	-2.68	1.42	-0.27
C4	-0.88	0.29	0.67
C5	0.15	1.31	0.23
C6	1.52	0.65	0.12
C7	1.45	-0.53	-0.84
Br8	3.20	-1.38	-0.97
C9	0.42	-1.55	-0.40
C10	-0.96	-0.89	-0.29
H11	-0.69	-0.05	1.69
H12	0.19	2.14	0.94
H13	-0.16	1.72	-0.73
H14	1.85	0.29	1.09
H15	2.26	1.37	-0.23
H16	1.24	-0.19	-1.85
H17	0.72	-1.96	0.57
H18	0.38	-2.38	-1.11
H19	-1.28	-0.52	-1.26
H20	-1.70	-1.61	0.06

SMILES: O=[N+]([O-])[C@@H]1CC[C@@H](Br)CC1


atom	x (Å)	y (Å)	z (Å)
O1	2.71	0.97	0.25
C2	1.59	0.64	1.05
C3	0.44	0.17	0.22
C4	-0.84	-0.27	0.65
C5	-1.49	-0.57	-0.53
O6	-2.71	-1.03	-0.83
N7	-0.64	-0.31	-1.54
N8	0.56	0.15	-1.09
H9	2.44	0.85	-0.66
H10	1.29	1.51	1.63
H11	1.87	-0.15	1.76
H12	-1.22	-0.36	1.65
H13	-3.19	-1.18	-0.02
H14	-0.81	-0.42	-2.52

SMILES: OCc1cc(O)[nH]n1


atom	x (Å)	y (Å)	z (Å)
C1	0.95	-1.24	2.92
O2	0.23	-0.25	2.20
C3	1.01	0.34	1.20
O4	1.36	-0.55	0.18
C5	0.24	-1.05	-0.55
C6	-0.48	-0.01	-1.32
C7	-1.67	0.62	-1.14
C8	-1.79	1.57	-2.21
C9	-0.66	1.43	-2.95
O10	0.15	0.48	-2.43
H11	1.85	-0.81	3.36
H12	1.24	-2.07	2.28
H13	0.29	-1.59	3.71
H14	1.96	0.70	1.60
H15	0.41	1.17	0.81
H16	0.65	-1.81	-1.21
H17	-0.47	-1.53	0.14
H18	-2.36	0.44	-0.34
H19	-2.60	2.25	-2.40
H20	-0.30	1.92	-3.84

SMILES: COCOCc1ccco1


atom	x (Å)	y (Å)	z (Å)
C1	1.22	0.93	1.84
S2	-0.17	0.52	2.91
O3	0.36	-0.37	3.97
C4	-0.99	-0.63	1.75
N5	-1.00	-1.85	2.06
C6	-1.65	-0.06	0.53
C7	-0.73	-0.03	-0.68
C8	0.00	-1.15	-1.04
C9	0.84	-1.13	-2.15
C10	0.92	0.04	-2.89
F11	1.73	0.07	-3.96
C12	0.20	1.17	-2.57
C13	-0.63	1.13	-1.45
H14	1.88	1.57	2.42
H15	0.86	1.46	0.96
H16	1.73	0.01	1.56
H17	-0.49	-1.98	2.94
H18	-2.52	-0.69	0.32
H19	-2.01	0.95	0.74
H20	-0.07	-2.05	-0.44
H21	1.42	-1.99	-2.44
H22	0.30	2.06	-3.17
H23	-1.20	2.01	-1.18

SMILES: C[S@](=O)C(=N)Cc1ccc(F)cc1